Geometry, computed (isolated molecules, Å, at the energy minimum)

CCO[C@H]1CC[C@H]2CCC[C@H]2[C@@H](N(C)CF)C1, C14H26FNO

Rotational constants (GHz): 0.552, 0.331, 0.250

43
CCO[C@H]1CC[C@H]2CCC[C@H]2[C@@H](N(C)CF)C1 C14H26FNO
C 2.4956 -2.0662 3.9697
C 2.3283 -1.1731 2.7640
O 1.3042 -1.7158 1.9543
C 1.1616 -1.0836 0.6900
C 0.3726 -2.0522 -0.1755
C 0.3350 -1.6756 -1.6580
C -0.7799 -0.7200 -2.0901
C -2.1637 -1.4111 -2.0759
C -3.1266 -0.4051 -1.4446
C -2.2451 0.3058 -0.4229
C -0.9651 0.5638 -1.2284
C 0.2928 1.0297 -0.4712
N 0.3683 2.4849 -0.2642
C 0.7420 3.2394 -1.4459
C -0.5984 3.1043 0.5303
F -1.8297 3.3467 -0.1445
C 0.5465 0.3034 0.8504
H 1.5719 -2.1041 4.5435
H 3.2882 -1.6849 4.6124
H 2.7512 -3.0776 3.6606
H 2.0779 -0.1562 3.0811
H 3.2603 -1.1208 2.1879
H 2.1613 -0.9679 0.2432
H 0.8586 -3.0218 -0.0623
H -0.6343 -2.1630 0.2325
H 1.3103 -1.2688 -1.9418
H 0.2164 -2.5873 -2.2480
H -0.5453 -0.4097 -3.1107
H -2.1177 -2.3047 -1.4491
H -2.4691 -1.7342 -3.0704
H -4.0041 -0.8760 -1.0037
H -3.4733 0.3140 -2.1901
H -2.6880 1.2178 -0.0309
H -2.0564 -0.3726 0.4114
H -1.2131 1.3691 -1.9252
H 1.1512 0.8244 -1.1195
H 0.8431 4.2905 -1.1792
H 1.7032 2.8816 -1.8128
H 0.0101 3.1689 -2.2566
H -0.2630 4.0937 0.8347
H -0.8443 2.4889 1.3921
H 1.2345 0.9228 1.4264
H -0.3680 0.2026 1.4370

CCO[C@H]1CC[C@H]2CCC[C@@H]2[C@H](N(C)CF)C1, C14H26FNO

Rotational constants (GHz): 0.566, 0.352, 0.259

43
CCO[C@H]1CC[C@H]2CCC[C@@H]2[C@H](N(C)CF)C1 C14H26FNO
C 0.8529 -4.5674 0.3748
C 1.3776 -3.3779 1.1419
O 0.6504 -2.2377 0.7311
C 1.0397 -1.0366 1.3905
C 2.2910 -0.4377 0.7510
C 2.1158 0.1705 -0.6384
C 1.2121 1.3950 -0.6008
C 1.4746 2.4915 -1.6297
C 0.2098 3.3800 -1.5564
C -0.8265 2.5681 -0.7420
C -0.2826 1.1402 -0.8076
C -0.8831 0.0290 0.0746
N -2.3400 0.0528 0.2374
C -2.9389 1.0727 1.0788
C -3.0939 -0.3282 -0.8671
F -3.1763 0.6673 -1.8900
C -0.2014 -0.1395 1.4378
H 1.3805 -5.4721 0.6731
H -0.2097 -4.7029 0.5672
H 0.9937 -4.4198 -0.6943
H 2.4477 -3.2460 0.9509
H 1.2495 -3.5239 2.2210
H 1.2941 -1.2854 2.4289
H 3.0565 -1.2157 0.7227
H 2.6704 0.3384 1.4230
H 1.7209 -0.5743 -1.3348
H 3.1028 0.4544 -1.0115
H 1.3262 1.8601 0.3872
H 1.5745 2.0417 -2.6200
H 2.3930 3.0419 -1.4264
H 0.4224 4.3365 -1.0811
H -0.1719 3.5973 -2.5526
H -0.8459 2.9135 0.2948
H -1.8312 2.6535 -1.1475
H -0.4081 0.8122 -1.8470
H -0.6985 -0.9088 -0.4512
H -3.9396 0.7453 1.3630
H -3.0222 2.0496 0.5996
H -2.3536 1.1852 1.9893
H -2.6504 -1.1960 -1.3503
H -4.1279 -0.5117 -0.5807
H 0.0612 0.8183 1.8932
H -0.9159 -0.6335 2.0975

CCO[C@H]1CC[C@@H]2CCC[C@H]2[C@H](N(C)CF)C1, C14H26FNO

Rotational constants (GHz): 0.626, 0.351, 0.255

43
CCO[C@H]1CC[C@@H]2CCC[C@H]2[C@H](N(C)CF)C1 C14H26FNO
C 0.9724 4.8011 0.6473
C 0.3123 3.4463 0.5638
O 1.0549 2.6574 -0.3471
C 0.5351 1.3458 -0.5379
C 1.0619 0.9168 -1.9019
C 0.4913 -0.3691 -2.4911
C 0.5444 -1.5824 -1.5700
C 0.1284 -2.8945 -2.2807
C -1.1798 -3.3354 -1.6177
C -1.0342 -2.8314 -0.1865
C -0.4298 -1.4411 -0.3773
C 0.2295 -0.8659 0.8665
N -0.7267 -0.7927 1.9805
C -0.1059 -0.6589 3.2859
C -1.9002 -0.0585 1.8198
F -1.6974 1.3543 1.7928
C 1.0148 0.4397 0.6011
H 1.9986 4.7019 0.9962
H 0.4293 5.4416 1.3411
H 0.9870 5.2790 -0.3303
H 0.2748 2.9744 1.5496
H -0.7215 3.5343 0.2130
H -0.5606 1.4025 -0.5502
H 2.1483 0.8262 -1.8116
H 0.8748 1.7397 -2.5927
H 1.0426 -0.5904 -3.4079
H -0.5509 -0.2121 -2.7894
H 1.5665 -1.6862 -1.1913
H 0.8913 -3.6590 -2.1289
H 0.0246 -2.7539 -3.3568
H -1.3490 -4.4091 -1.6859
H -2.0292 -2.8381 -2.0918
H -0.3307 -3.4609 0.3672
H -1.9697 -2.8186 0.3704
H -1.2317 -0.7723 -0.7077
H 0.9594 -1.6123 1.1967
H -0.8706 -0.7537 4.0551
H 0.6194 -1.4602 3.4201
H 0.4049 0.2977 3.4327
H -2.3927 -0.2937 0.8814
H -2.5655 -0.2285 2.6631
H 1.0216 1.0274 1.5181
H 2.0582 0.1931 0.3921

FC(F)(F)Oc1ncccc1SC1CCCCC1, C12H14F3NOS

Rotational constants (GHz): 0.506, 0.283, 0.220

32
FC(F)(F)Oc1ncccc1SC1CCCCC1 C12H14F3NOS
F -0.9792 4.3654 -0.4814
C -1.0099 3.2701 0.2596
F -2.2659 3.0502 0.6227
F -0.2965 3.4769 1.3565
O -0.6187 2.1596 -0.4208
C 0.6539 2.0770 -0.9412
N 1.4845 3.0713 -0.7522
C 2.7106 2.9639 -1.2829
C 3.1237 1.8568 -1.9993
C 2.2272 0.8043 -2.1638
C 0.9464 0.8902 -1.6332
S -0.2148 -0.3973 -1.9340
C -0.7604 -0.8739 -0.2617
C 0.4002 -1.1879 0.6705
C -0.1210 -1.6572 2.0273
C -1.0426 -2.8625 1.8758
C -2.1898 -2.5556 0.9195
C -1.6672 -2.0886 -0.4368
H 3.3694 3.8044 -1.1159
H 4.1217 1.8081 -2.4076
H 2.5103 -0.0917 -2.6979
H -1.3474 -0.0496 0.1440
H 1.0135 -1.9711 0.2148
H 1.0368 -0.3099 0.7929
H 0.7182 -1.8972 2.6813
H -0.6698 -0.8394 2.5035
H -0.4672 -3.7074 1.4857
H -1.4325 -3.1653 2.8482
H -2.8225 -3.4341 0.7874
H -2.8195 -1.7718 1.3499
H -1.0959 -2.8943 -0.9076
H -2.4955 -1.8435 -1.1035

C=C[C@H](OC/C=C/[S@@](C)=O)P(C)C, C9H17O2PS

Rotational constants (GHz): 1.049, 0.264, 0.251

30
C=C[C@H](OC/C=C/[S@@](C)=O)P(C)C C9H17O2PS
C 1.1827 -1.9662 -1.7374
C 1.6920 -2.1905 -0.5272
C 1.3547 -1.3859 0.6924
O 0.2290 -0.5493 0.5031
C -0.9942 -1.2406 0.6439
C -2.1304 -0.3337 0.3241
C -1.9897 0.9299 -0.0620
S -3.4416 1.9073 -0.3437
C -3.1340 2.1943 -2.0931
O -4.6090 0.9998 -0.2597
P 2.8429 -0.3854 1.2061
C 2.7599 0.9312 -0.0678
C 2.0969 0.5076 2.6246
H 0.4584 -1.1792 -1.8983
H 1.4785 -2.5665 -2.5848
H 2.4236 -2.9764 -0.3791
H 1.1690 -2.0693 1.5333
H -1.0984 -1.6105 1.6721
H -1.0233 -2.1121 -0.0196
H -3.1338 -0.7371 0.4122
H -1.0337 1.4279 -0.1556
H -3.9499 2.8102 -2.4623
H -2.1853 2.7145 -2.2128
H -3.1208 1.2293 -2.5950
H 3.0112 0.5133 -1.0411
H 1.7700 1.3832 -0.1134
H 3.4967 1.6957 0.1754
H 1.1525 0.9763 2.3509
H 2.7953 1.2698 2.9679
H 1.9309 -0.1876 3.4469